## Addition of methanol to the carbonyl group with CO by substituent (calculated, gas phase, 298.15 K, from a machine-learned potential, ±2 kJ/mol)

substituent: molecule, product, reaction enthalpy (kJ/mol)
- nitro: C=C(C)C(O)C(=O)C[N+](=O)[O-], C=C(C)C(O)C(O)(C[N+](=O)[O-])OC, -57
- dihydroxyboryl: C=C(C)C(O)C(=O)CB(O)O, C=C(C)C(O)C(O)(CB(O)O)OC, -37
- fluoromethyl: C=C(C)C(O)C(=O)CCF, C=C(C)C(O)C(O)(CCF)OC, -32
- 4-chlorophenyl: C=C(C)C(O)C(=O)Cc1ccc(Cl)cc1, C=C(C)C(O)C(O)(Cc1ccc(Cl)cc1)OC, -29
- H: C=C(C)C(O)C(C)=O, C=C(C)C(O)C(C)(O)OC, -29
- cyclopropyl: C=C(C)C(O)C(=O)CC1CC1, C=C(C)C(O)C(O)(CC1CC1)OC, -26
- carboxymethyl: C=C(C)C(O)C(=O)CCC(=O)O, C=C(C)C(O)C(O)(CCC(=O)O)OC, -23
- methyl: C=C(C)C(O)C(=O)CC, C=C(C)C(O)C(O)(CC)OC, -23